Effects of one substituent (computed, isolated molecules, 298.15 K, from a machine-learned potential, ±2 kJ/mol)

Bond dissociation enthalpy

| substituent | molecule | product | bond dissociation enthalpy (kJ/mol) |
| --- | --- | --- | --- |
| amino | NC(=O)CC(=O)c1cccc(N)c1 | NC(=O)[CH]C(=O)c1cccc(N)c1 + [H] | 381 |
| methoxycarbonyl | COC(=O)c1cccc(C(=O)CC(N)=O)c1 | COC(=O)c1cccc(C(=O)[CH]C(N)=O)c1 + [H] | 382 |
| methyl | Cc1cccc(C(=O)CC(N)=O)c1 | Cc1cccc(C(=O)[CH]C(N)=O)c1 + [H] | 382 |
| dimethylamino | CN(C)c1cccc(C(=O)CC(N)=O)c1 | CN(C)c1cccc(C(=O)[CH]C(N)=O)c1 + [H] | 382 |
| bromo | NC(=O)CC(=O)c1cccc(Br)c1 | NC(=O)[CH]C(=O)c1cccc(Br)c1 + [H] | 382 |
| cyano | N#Cc1cccc(C(=O)CC(N)=O)c1 | N#Cc1cccc(C(=O)[CH]C(N)=O)c1 + [H] | 384 |
| phenyl | NC(=O)CC(=O)c1cccc(-c2ccccc2)c1 | NC(=O)[CH]C(=O)c1cccc(-c2ccccc2)c1 + [H] | 384 |
| vinyl | C=Cc1cccc(C(=O)CC(N)=O)c1 | C=Cc1cccc(C(=O)[CH]C(N)=O)c1 + [H] | 384 |

| substituent | molecule | product | bond dissociation enthalpy (kJ/mol) |
| --- | --- | --- | --- |
| dimethylphosphoryl | CP(C)(=O)c1cccc(CC(=O)O)c1 | CP(C)(=O)c1[c]c(CC(=O)O)ccc1 + [H] | 467 |
| chloromethyl | O=C(O)Cc1cccc(CCl)c1 | O=C(O)Cc1[c]c(CCl)ccc1 + [H] | 474 |
| dimethoxyphosphoryl | COP(=O)(OC)c1cccc(CC(=O)O)c1 | COP(=O)(OC)c1[c]c(CC(=O)O)ccc1 + [H] | 474 |
| phosphono | O=C(O)Cc1cccc(P(=O)(O)O)c1 | O=C(O)Cc1[c]c(P(=O)(O)O)ccc1 + [H] | 476 |
| ethynyl | C#Cc1cccc(CC(=O)O)c1 | C#Cc1[c]c(CC(=O)O)ccc1 + [H] | 477 |
| azido | [N-]=[N+]=Nc1cccc(CC(=O)O)c1 | [N-]=[N+]=Nc1[c]c(CC(=O)O)ccc1 + [H] | 477 |
| trifluoromethyl | O=C(O)Cc1cccc(C(F)(F)F)c1 | O=C(O)Cc1[c]c(C(F)(F)F)ccc1 + [H] | 479 |
| hydroperoxy | O=C(O)Cc1cccc(OO)c1 | O=C(O)Cc1[c]c(OO)ccc1 + [H] | 479 |

Deprotonation enthalpy

| substituent | molecule | product | deprotonation enthalpy (kJ/mol) |
| --- | --- | --- | --- |
| acetamido | CCCC(=O)NCNC(C)=O | CCCC(=O)[N-]CNC(C)=O | 1465 |
| hydroxymethyl | CCCC(=O)NCCO | CCCC(=O)[N-]CCO | 1465 |
| formyl | CCCC(=O)NCC=O | CCCC(=O)[N-]CC=O | 1468 |
| acetyl | CCCC(=O)NCC(C)=O | CCCC(=O)[N-]CC(C)=O | 1471 |
| methylthio | CCCC(=O)NCSC | CCCC(=O)[N-]CSC | 1477 |
| 4-aminophenyl | CCCC(=O)NCc1ccc(N)cc1 | CCCC(=O)[N-]Cc1ccc(N)cc1 | 1493 |
| ethyl | CCCNC(=O)CCC | CCC[N-]C(=O)CCC | 1503 |
| H | CCCC(=O)NC | CCCC(=O)[N-]C | 1509 |